Bond dissociation enthalpy by substituent, calculated (gas phase, 298.15 K, ±0.5 kcal/mol)

substituent,molecule,product,bond dissociation enthalpy (kcal/mol)
phenyl,c1ccc(N2CCNCC2)cc1,[CH]1CNCCN1c1ccccc1 + [H],91.2
isopropyl,CC(C)N1CCNCC1,CC(C)N1[CH]CNCC1 + [H],91.6
tert-butyl,CC(C)(C)N1CCNCC1,CC(C)(C)N1[CH]CNCC1 + [H],91.8
aminomethyl,NCN1CCNCC1,NCN1[CH]CNCC1 + [H],92.2
hydroxymethyl,OCN1CCNCC1,OCN1[CH]CNCC1 + [H],92.3
H,C1CNCCN1,[CH]1CNCCN1 + [H],92.6
methyl,CN1CCNCC1,CN1[CH]CNCC1 + [H],92.6
mercapto,SN1CCNCC1,SN1[CH]CNCC1 + [H],92.7
ethyl,CCN1CCNCC1,CCN1[CH]CNCC1 + [H],92.7
carbamoyl,NC(=O)N1CCNCC1,NC(=O)N1[CH]CNCC1 + [H],92.7
dimethylamino,CN(C)N1CCNCC1,CN(C)N1[CH]CNCC1 + [H],92.7
benzyl,c1ccc(CN2CCNCC2)cc1,[CH]1CNCCN1Cc1ccccc1 + [H],92.8
vinyl,C=CN1CCNCC1,C=CN1[CH]CNCC1 + [H],93.0
acetyl,CC(=O)N1CCNCC1,CC(=O)N1[CH]CNCC1 + [H],93.1
cyclopropyl,C1CN(C2CC2)CCN1,[CH]1CNCCN1C1CC1 + [H],93.1
amino,NN1CCNCC1,NN1[CH]CNCC1 + [H],93.6
methylthio,CSN1CCNCC1,CSN1[CH]CNCC1 + [H],93.7
ethynyl,C#CN1CCNCC1,C#CN1[CH]CNCC1 + [H],93.7
nitro,O=[N+]([O-])N1CCNCC1,O=[N+]([O-])N1[CH]CNCC1 + [H],94.2
methoxycarbonyl,COC(=O)N1CCNCC1,COC(=O)N1[CH]CNCC1 + [H],94.3
acetamido,CC(=O)NN1CCNCC1,CC(=O)NN1[CH]CNCC1 + [H],94.6
formyl,O=CN1CCNCC1,O=CN1[CH]CNCC1 + [H],94.7
carboxy,O=C(O)N1CCNCC1,O=C(O)N1[CH]CNCC1 + [H],95.1
methoxy,CON1CCNCC1,CON1[CH]CNCC1 + [H],95.5
hydroxy,ON1CCNCC1,ON1[CH]CNCC1 + [H],95.5
cyano,N#CN1CCNCC1,N#CN1[CH]CNCC1 + [H],95.6
chloro,ClN1CCNCC1,ClN1[CH]CNCC1 + [H],95.7
trifluoromethyl,FC(F)(F)N1CCNCC1,FC(F)(F)N1[CH]CNCC1 + [H],96.1
acetoxy,CC(=O)ON1CCNCC1,CC(=O)ON1[CH]CNCC1 + [H],96.2

substituent,molecule,product,bond dissociation enthalpy (kcal/mol)
dimethylamino,CN(C)c1ccc(C(=O)O)[nH]1,CN(C)C1=CC=C(C(=O)O)[N]1 + [H],79.0
amino,Nc1ccc(C(=O)O)[nH]1,NC1=CC=C(C(=O)O)[N]1 + [H],83.7
hydroxy,O=C(O)c1ccc(O)[nH]1,O=C(O)C1=CC=C(O)[N]1 + [H],86.4
methoxy,COc1ccc(C(=O)O)[nH]1,COC1=CC=C(C(=O)O)[N]1 + [H],86.6
methylthio,CSc1ccc(C(=O)O)[nH]1,CSC1=CC=C(C(=O)O)[N]1 + [H],89.1
acetamido,CC(=O)Nc1ccc(C(=O)O)[nH]1,CC(=O)NC1=CC=C(C(=O)O)[N]1 + [H],90.2
mercapto,O=C(O)c1ccc(S)[nH]1,O=C(O)C1=CC=C(S)[N]1 + [H],91.9
fluoro,O=C(O)c1ccc(F)[nH]1,O=C(O)C1=CC=C(F)[N]1 + [H],92.1
cyclopropyl,O=C(O)c1ccc(C2CC2)[nH]1,O=C(O)C1=CC=C(C2CC2)[N]1 + [H],93.6
phenyl,O=C(O)c1ccc(-c2ccccc2)[nH]1,O=C(O)C1=CC=C(c2ccccc2)[N]1 + [H],93.6
acetoxy,CC(=O)Oc1ccc(C(=O)O)[nH]1,CC(=O)OC1=CC=C(C(=O)O)[N]1 + [H],94.0
vinyl,C=Cc1ccc(C(=O)O)[nH]1,C=CC1=CC=C(C(=O)O)[N]1 + [H],94.4
methyl,Cc1ccc(C(=O)O)[nH]1,CC1=CC=C(C(=O)O)[N]1 + [H],95.1
isopropyl,CC(C)c1ccc(C(=O)O)[nH]1,CC(C)C1=CC=C(C(=O)O)[N]1 + [H],95.2
ethyl,CCc1ccc(C(=O)O)[nH]1,CCC1=CC=C(C(=O)O)[N]1 + [H],95.3
tert-butyl,CC(C)(C)c1ccc(C(=O)O)[nH]1,CC(C)(C)C1=CC=C(C(=O)O)[N]1 + [H],95.4
chloro,O=C(O)c1ccc(Cl)[nH]1,O=C(O)C1=CC=C(Cl)[N]1 + [H],95.4
ethynyl,C#Cc1ccc(C(=O)O)[nH]1,C#CC1=CC=C(C(=O)O)[N]1 + [H],95.9
bromo,O=C(O)c1ccc(Br)[nH]1,O=C(O)C1=CC=C(Br)[N]1 + [H],96.0
benzyl,O=C(O)c1ccc(Cc2ccccc2)[nH]1,O=C(O)C1=CC=C(Cc2ccccc2)[N]1 + [H],96.8
H,O=C(O)c1ccc[nH]1,O=C(O)C1=CC=C[N]1 + [H],97.6
aminomethyl,NCc1ccc(C(=O)O)[nH]1,NCC1=CC=C(C(=O)O)[N]1 + [H],98.7
hydroxymethyl,O=C(O)c1ccc(CO)[nH]1,O=C(O)C1=CC=C(CO)[N]1 + [H],99.1
carbamoyl,NC(=O)c1ccc(C(=O)O)[nH]1,NC(=O)C1=CC=C(C(=O)O)[N]1 + [H],99.5
cyano,N#Cc1ccc(C(=O)O)[nH]1,N#CC1=CC=C(C(=O)O)[N]1 + [H],101.5
methylsulfonyl,CS(=O)(=O)c1ccc(C(=O)O)[nH]1,CS(=O)(=O)C1=CC=C(C(=O)O)[N]1 + [H],102.1
trifluoromethyl,O=C(O)c1ccc(C(F)(F)F)[nH]1,O=C(O)C1=CC=C(C(F)(F)F)[N]1 + [H],102.3
acetyl,CC(=O)c1ccc(C(=O)O)[nH]1,CC(=O)C1=CC=C(C(=O)O)[N]1 + [H],102.6
formyl,O=Cc1ccc(C(=O)O)[nH]1,O=CC1=CC=C(C(=O)O)[N]1 + [H],103.2
carboxy,O=C(O)c1ccc(C(=O)O)[nH]1,O=C(O)C1=CC=C(C(=O)O)[N]1 + [H],103.3
nitro,O=C(O)c1ccc([N+](=O)[O-])[nH]1,O=C(O)C1=CC=C([N+](=O)[O-])[N]1 + [H],104.2
methoxycarbonyl,COC(=O)c1ccc(C(=O)O)[nH]1,COC(=O)C1=CC=C(C(=O)O)[N]1 + [H],106.2

substituent,molecule,product,bond dissociation enthalpy (kcal/mol)
tert-butyl,CC(C)(C)CC(=O)c1cccc(Br)c1,CC(C)(C)CC(=O)c1[c]ccc(Br)c1 + [H],112.1
methylthio,CSCC(=O)c1cccc(Br)c1,CSCC(=O)c1[c]ccc(Br)c1 + [H],112.2
mercapto,O=C(CS)c1cccc(Br)c1,O=C(CS)c1[c]ccc(Br)c1 + [H],112.2
amino,NCC(=O)c1cccc(Br)c1,NCC(=O)c1[c]ccc(Br)c1 + [H],112.3
acetoxy,CC(=O)OCC(=O)c1cccc(Br)c1,CC(=O)OCC(=O)c1[c]ccc(Br)c1 + [H],112.3
dimethylamino,CN(C)CC(=O)c1cccc(Br)c1,CN(C)CC(=O)c1[c]ccc(Br)c1 + [H],112.4
phenyl,O=C(Cc1ccccc1)c1cccc(Br)c1,O=C(Cc1ccccc1)c1[c]ccc(Br)c1 + [H],112.4
cyclopropyl,O=C(CC1CC1)c1cccc(Br)c1,O=C(CC1CC1)c1[c]ccc(Br)c1 + [H],112.4
trifluoromethyl,O=C(CC(F)(F)F)c1cccc(Br)c1,O=C(CC(F)(F)F)c1[c]ccc(Br)c1 + [H],112.4
isopropyl,CC(C)CC(=O)c1cccc(Br)c1,CC(C)CC(=O)c1[c]ccc(Br)c1 + [H],112.4
methyl,CCC(=O)c1cccc(Br)c1,CCC(=O)c1[c]ccc(Br)c1 + [H],112.5
fluoro,O=C(CF)c1cccc(Br)c1,O=C(CF)c1[c]ccc(Br)c1 + [H],112.5
ethyl,CCCC(=O)c1cccc(Br)c1,CCCC(=O)c1[c]ccc(Br)c1 + [H],112.5
aminomethyl,NCCC(=O)c1cccc(Br)c1,NCCC(=O)c1[c]ccc(Br)c1 + [H],112.6
methoxy,COCC(=O)c1cccc(Br)c1,COCC(=O)c1[c]ccc(Br)c1 + [H],112.6
vinyl,C=CCC(=O)c1cccc(Br)c1,C=CCC(=O)c1[c]ccc(Br)c1 + [H],112.6
H,CC(=O)c1cccc(Br)c1,CC(=O)c1[c]ccc(Br)c1 + [H],112.6
hydroxymethyl,O=C(CCO)c1cccc(Br)c1,O=C(CCO)c1[c]ccc(Br)c1 + [H],112.6
cyano,N#CCC(=O)c1cccc(Br)c1,N#CCC(=O)c1[c]ccc(Br)c1 + [H],112.7
bromo,O=C(CBr)c1cccc(Br)c1,O=C(CBr)c1[c]ccc(Br)c1 + [H],112.7
carboxy,O=C(O)CC(=O)c1cccc(Br)c1,O=C(O)CC(=O)c1[c]ccc(Br)c1 + [H],112.8
hydroxy,O=C(CO)c1cccc(Br)c1,O=C(CO)c1[c]ccc(Br)c1 + [H],112.8
chloro,O=C(CCl)c1cccc(Br)c1,O=C(CCl)c1[c]ccc(Br)c1 + [H],112.8
methylsulfonyl,CS(=O)(=O)CC(=O)c1cccc(Br)c1,CS(=O)(=O)CC(=O)c1[c]ccc(Br)c1 + [H],112.9
carbamoyl,NC(=O)CC(=O)c1cccc(Br)c1,NC(=O)CC(=O)c1[c]ccc(Br)c1 + [H],112.9
methoxycarbonyl,COC(=O)CC(=O)c1cccc(Br)c1,COC(=O)CC(=O)c1[c]ccc(Br)c1 + [H],112.9
acetamido,CC(=O)NCC(=O)c1cccc(Br)c1,CC(=O)NCC(=O)c1[c]ccc(Br)c1 + [H],112.9
nitro,O=C(C[N+](=O)[O-])c1cccc(Br)c1,O=C(C[N+](=O)[O-])c1[c]ccc(Br)c1 + [H],112.9
ethynyl,C#CCC(=O)c1cccc(Br)c1,C#CCC(=O)c1[c]ccc(Br)c1 + [H],112.9
benzyl,O=C(CCc1ccccc1)c1cccc(Br)c1,O=C(CCc1ccccc1)c1[c]ccc(Br)c1 + [H],112.9
formyl,O=CCC(=O)c1cccc(Br)c1,O=CCC(=O)c1[c]ccc(Br)c1 + [H],113.0
acetyl,CC(=O)CC(=O)c1cccc(Br)c1,CC(=O)CC(=O)c1[c]ccc(Br)c1 + [H],113.5